Bond dissociation enthalpies, computed (isolated molecules, 298.15 K, from a machine-learned potential, ±1.9 kJ/mol):

COc1nonc1F:

bond: radicals formed | bond dissociation enthalpy (kJ/mol)
- C-O: methyl radical ([CH3]) + [O]c1nonc1F | 302.1
- C-O: methoxy radical (C[O]) + Fc1[c]non1 | 459.2
- C-F: COc1[c]non1 + fluorine atom ([F]) | 529.4
- C-H: [CH2]Oc1nonc1F + hydrogen atom ([H]) | 420.4

C=CCNC=C[N+](=O)[O-]:

- C-C: vinyl radical ([CH]=C) + [CH2]NC=C[N+](=O)[O-] | 381.7
- C-N: allyl radical ([CH2]C=C) + [NH]C=C[N+](=O)[O-] | 277.5
- C-N: C=CC[NH] + [CH]=C[N+](=O)[O-] | 464.8
- C-H: [CH]=CCNC=C[N+](=O)[O-] + hydrogen atom ([H]) | 469.0
- C-H: C=[C]CNC=C[N+](=O)[O-] + hydrogen atom ([H]) | 456.6
- C-H: C=C[CH]NC=C[N+](=O)[O-] + hydrogen atom ([H]) | 325.6
- N-H: C=CC[N]C=C[N+](=O)[O-] + hydrogen atom ([H]) | 395.9
- C-H: C=CCN[C]=C[N+](=O)[O-] + hydrogen atom ([H]) | 459.0
- C-H: C=CCNC=[C][N+](=O)[O-] + hydrogen atom ([H]) | 499.8
- C-N: [CH]=CNCC=C + O=[N+][O-] | 336.7

2-carboxyfuran (O=C(O)c1ccco1):

- C-O: O=[C]c1ccco1 + hydroxyl radical ([OH]) | 454.1
- C-C: O=[C]O + [c]1ccco1 | 472.1
- O-H: [O]C(=O)c1ccco1 + hydrogen atom ([H]) | 462.1
- C-H: O=C(O)c1[c]cco1 + hydrogen atom ([H]) | 505.8
- C-H: O=C(O)c1c[c]co1 + hydrogen atom ([H]) | 503.5
- C-H: O=C(O)c1cc[c]o1 + hydrogen atom ([H]) | 501.6